**Bond dissociation enthalpies (computed, isolated molecules, 298.15 K, from a machine-learned potential, ±0.02 eV)**

**C=CC(N=C=O)c1ccco1**

bond,radicals formed,bond dissociation enthalpy (eV)
C-N,C=C[CH]c1ccco1 + [N]=C=O,2.839
C-H,C=C[C](N=C=O)c1ccco1 + [H],3.032
C-C,[CH]=C + O=C=N[CH]c1ccco1,3.510
C-C,C=C[CH]N=C=O + [c]1ccco1,3.940
C-H,C=[C]C(N=C=O)c1ccco1 + [H],4.767
C-H,[CH]=CC(N=C=O)c1ccco1 + [H],4.854
C-H,C=CC(N=C=O)c1c[c]co1 + [H],5.209
C-H,C=CC(N=C=O)c1cc[c]o1 + [H],5.214
C-H,C=CC(N=C=O)c1[c]cco1 + [H],5.214

**C=CC(N=C=O)c1cccs1**

bond,radicals formed,bond dissociation enthalpy (eV)
C-N,C=C[CH]c1cccs1 + [N]=C=O,2.963
C-H,C=C[C](N=C=O)c1cccs1 + [H],3.219
C-C,[CH]=C + O=C=N[CH]c1cccs1,3.497
C-C,C=C[CH]N=C=O + [c]1cccs1,3.789
C-H,C=[C]C(N=C=O)c1cccs1 + [H],4.768
C-H,[CH]=CC(N=C=O)c1cccs1 + [H],4.866
C-H,C=CC(N=C=O)c1c[c]cs1 + [H],5.016
C-H,C=CC(N=C=O)c1[c]ccs1 + [H],5.032
C-H,C=CC(N=C=O)c1cc[c]s1 + [H],5.107

**C#CC(C=C)OC#N**

bond,radicals formed,bond dissociation enthalpy (eV)
C-O,C#C[CH]C=C + N#C[O],1.793
C-H,C#C[C](C=C)OC#N + [H],3.361
C-C,C#C[CH]OC#N + [CH]=C,3.901
C-C,[C]#C + C=C[CH]OC#N,4.634
C-O,C#CC([O])C=C + [C]#N,4.730
C-H,C#CC([C]=C)OC#N + [H],4.806
C-H,[CH]=CC(C#C)OC#N + [H],4.850
C-H,[C]#CC(C=C)OC#N + [H],5.801

**C=CC(C#CC)OC#N**

bond,radicals formed,bond dissociation enthalpy (eV)
C-O,C=C[CH]C#CC + N#C[O],1.871
C-H,C=C[C](C#CC)OC#N + [H],3.371
C-C,[CH]=C + CC#C[CH]OC#N,3.899
C-H,[CH2]C#CC(C=C)OC#N + [H],4.005
C-C,C=C[CH]OC#N + [C]#CC,4.704
C-O,C=CC([O])C#CC + [C]#N,4.795
C-H,C=[C]C(C#CC)OC#N + [H],4.819
C-H,[CH]=CC(C#CC)OC#N + [H],4.867
C-C,[C]#CC(C=C)OC#N + [CH3],5.558

**C=CC(C#N)OC#N**

bond,radicals formed,bond dissociation enthalpy (eV)
C-O,C=C[CH]C#N + N#C[O],1.714
C-H,C=C[C](C#N)OC#N + [H],3.522
C-C,[CH]=C + N#C[CH]OC#N,4.105
C-C,C=C[CH]OC#N + [C]#N,4.250
C-O,C=CC([O])C#N + [C]#N,4.628
C-H,C=[C]C(C#N)OC#N + [H],4.854
C-H,[CH]=CC(C#N)OC#N + [H],4.884

**C=CC(C)OC#N**

bond,radicals formed,bond dissociation enthalpy (eV)
C-O,C=C[CH]C + N#C[O],2.342
C-C,C=C[CH]OC#N + [CH3],3.422
C-H,C=C[C](C)OC#N + [H],3.688
C-C,[CH]=C + C[CH]OC#N,4.413
C-H,[CH2]C(C=C)OC#N + [H],4.496
C-H,C=[C]C(C)OC#N + [H],4.781
C-O,C=CC(C)[O] + [C]#N,4.837
C-H,[CH]=CC(C)OC#N + [H],4.863